# Geometry and vibrations, computed (isolated molecules, Å, at the energy minimum)

## FC(F)(F)[C@H]1CCC[C@@H]2CCCC[C@H]2N1, C11H18F3N

33
FC(F)(F)[C@H]1CCC[C@@H]2CCCC[C@H]2N1
H -1.680 -1.365 0.614
C -1.002 -0.957 -1.695
C -1.994 -0.475 2.807
C -0.863 -0.023 1.908
C 0.447 0.023 2.693
H 0.818 0.783 -4.069
C 0.967 0.181 -0.652
H 0.502 -0.843 3.354
C -0.518 -0.146 -0.500
H 2.575 1.239 0.254
H -1.067 0.812 -0.497
H -1.398 0.699 -3.004
H -1.106 -0.812 -3.845
C 1.574 0.913 0.546
H 1.930 -0.970 1.496
H -1.142 0.998 1.615
N -0.797 -0.884 0.733
C 1.688 0.048 1.803
H 1.491 -0.779 -0.745
C -0.779 -0.203 -3.001
H 0.643 1.920 -1.875
H 1.009 1.828 0.753
H -2.063 -1.190 -1.571
H 0.427 0.910 3.328
H -0.461 -1.907 -1.712
C 1.177 0.966 -1.946
F -3.180 -0.392 2.182
H 2.524 0.396 2.411
H 1.290 -0.711 -3.278
C 0.683 0.192 -3.162
F -2.074 0.285 3.904
H 2.236 1.208 -2.055
F -1.858 -1.743 3.206

Frequencies (harmonic, cm-1): 51, 59, 104, 114, 151, 213, 227, 252, 277, 310, 313, 355, 365, 410, 416, 449, 494, 504, 524, 558, 583, 619, 686, 754, 771, 805, 842, 863, 882, 913, 915, 945, 952, 982, 990, 1040, 1073, 1076, 1097, 1116, 1124, 1137, 1146, 1154, 1173, 1204, 1214, 1226, 1237, 1268, 1279, 1280, 1297, 1308, 1319, 1340, 1350, 1367, 1370, 1378, 1381, 1388, 1391, 1395, 1403, 1421, 1428, 1486, 1490, 1492, 1495, 1499, 1504, 1508, 1536, 2902, 2980, 2996, 3007, 3014, 3020, 3022, 3026, 3041, 3049, 3060, 3066, 3069, 3077, 3083, 3084, 3101, 3522
Zero-point energy: 180.3 kcal/mol
Entropy at 298.15 K (vibrations below 60 cm^-1 counted as 60): 477.4 J/(mol K)
Rotational constants (GHz): 1.090, 0.363, 0.299

## C=Cc1cccnc1OO, C7H7NO2

17
C=Cc1cccnc1OO
H 2.559 -0.105 -0.056
H -1.365 -1.919 1.715
H -0.016 -2.925 2.479
C 0.629 -1.430 1.168
C 0.213 1.798 -1.534
H 0.058 2.619 -2.220
H 1.666 -1.702 1.330
C 1.474 1.344 -1.219
H 2.349 1.804 -1.652
H -2.654 1.063 -0.743
C 0.462 -0.317 0.236
N -0.897 1.252 -1.011
C -0.769 0.250 -0.171
O -3.076 0.394 -0.157
C 1.583 0.277 -0.327
C -0.313 -2.124 1.819
O -1.902 -0.279 0.343

Frequencies (harmonic, cm-1): 77, 132, 162, 214, 280, 308, 396, 427, 512, 524, 570, 576, 635, 676, 784, 803, 818, 862, 943, 951, 959, 985, 1019, 1052, 1095, 1146, 1233, 1274, 1285, 1342, 1356, 1452, 1477, 1493, 1542, 1627, 1638, 1677, 3150, 3175, 3184, 3198, 3224, 3278, 3420
Zero-point energy: 81.4 kcal/mol
Entropy at 298.15 K (vibrations below 60 cm^-1 counted as 60): 380.5 J/(mol K)
Rotational constants (GHz): 1.748, 1.482, 0.802